Calculated bond strengths (isolated molecules, 298.15 K, ±0.5 kcal/mol):

**COC1CCCC1C(C)(C)CC=O**

{"bond": "C-H", "radicals_formed": "[CH2]C(C)(CC=O)C1CCCC1OC + hydrogen atom ([H])", "bond_dissociation_enthalpy_kcal_per_mol": 101.4}
{"bond": "C-H", "radicals_formed": "COC1[CH]CCC1C(C)(C)CC=O + hydrogen atom ([H])", "bond_dissociation_enthalpy_kcal_per_mol": 97.5}
{"bond": "C-H", "radicals_formed": "COC1C[CH]CC1C(C)(C)CC=O + hydrogen atom ([H])", "bond_dissociation_enthalpy_kcal_per_mol": 96.7}
{"bond": "C-H", "radicals_formed": "[CH2]OC1CCCC1C(C)(C)CC=O + hydrogen atom ([H])", "bond_dissociation_enthalpy_kcal_per_mol": 96.3}
{"bond": "C-H", "radicals_formed": "COC1CC[CH]C1C(C)(C)CC=O + hydrogen atom ([H])", "bond_dissociation_enthalpy_kcal_per_mol": 96.0}
{"bond": "C-H", "radicals_formed": "COC1CCC[C]1C(C)(C)CC=O + hydrogen atom ([H])", "bond_dissociation_enthalpy_kcal_per_mol": 94.7}
{"bond": "C-H", "radicals_formed": "CO[C]1CCCC1C(C)(C)CC=O + hydrogen atom ([H])", "bond_dissociation_enthalpy_kcal_per_mol": 93.4}
{"bond": "C-H", "radicals_formed": "COC1CCCC1C(C)(C)[CH]C=O + hydrogen atom ([H])", "bond_dissociation_enthalpy_kcal_per_mol": 90.9}
{"bond": "C-H", "radicals_formed": "COC1CCCC1C(C)(C)C[C]=O + hydrogen atom ([H])", "bond_dissociation_enthalpy_kcal_per_mol": 88.8}
{"bond": "C-C", "radicals_formed": "COC1CCCC1[C](C)CC=O + methyl radical ([CH3])", "bond_dissociation_enthalpy_kcal_per_mol": 84.0}
{"bond": "C-O", "radicals_formed": "methyl radical ([CH3]) + CC(C)(CC=O)C1CCCC1[O]", "bond_dissociation_enthalpy_kcal_per_mol": 83.7}
{"bond": "C-O", "radicals_formed": "methoxy radical (C[O]) + CC(C)(CC=O)C1[CH]CCC1", "bond_dissociation_enthalpy_kcal_per_mol": 83.4}
{"bond": "C-C", "radicals_formed": "[CH2]C(C)(C)C1CCCC1OC + formyl radical ([CH]=O)", "bond_dissociation_enthalpy_kcal_per_mol": 83.2}
{"bond": "C-C", "radicals_formed": "COC1[CH]CCC1 + C[C](C)CC=O", "bond_dissociation_enthalpy_kcal_per_mol": 82.8}
{"bond": "C-C", "radicals_formed": "COC1CCCC1[C](C)C + [CH2]C=O", "bond_dissociation_enthalpy_kcal_per_mol": 78.9}

**NCN1CC(F)CC1=O**

{"bond": "C-F", "radicals_formed": "NCN1C[CH]CC1=O + fluorine atom ([F])", "bond_dissociation_enthalpy_kcal_per_mol": 112.1}
{"bond": "N-H", "radicals_formed": "[NH]CN1CC(F)CC1=O + hydrogen atom ([H])", "bond_dissociation_enthalpy_kcal_per_mol": 100.8}
{"bond": "C-H", "radicals_formed": "NCN1C[C](F)CC1=O + hydrogen atom ([H])", "bond_dissociation_enthalpy_kcal_per_mol": 100.1}
{"bond": "C-H", "radicals_formed": "NCN1CC(F)[CH]C1=O + hydrogen atom ([H])", "bond_dissociation_enthalpy_kcal_per_mol": 97.7}
{"bond": "C-H", "radicals_formed": "NCN1[CH]C(F)CC1=O + hydrogen atom ([H])", "bond_dissociation_enthalpy_kcal_per_mol": 91.1}
{"bond": "C-N", "radicals_formed": "[CH2]N + O=C1CC(F)C[N]1", "bond_dissociation_enthalpy_kcal_per_mol": 90.9}
{"bond": "C-H", "radicals_formed": "N[CH]N1CC(F)CC1=O + hydrogen atom ([H])", "bond_dissociation_enthalpy_kcal_per_mol": 90.0}
{"bond": "C-N", "radicals_formed": "amino radical ([NH2]) + [CH2]N1CC(F)CC1=O", "bond_dissociation_enthalpy_kcal_per_mol": 81.3}